## Conformers of OCc1c(Cl)cccc1NO, calculated (isolated molecules, atoms numbered as in the SMILES, hydrogens last, ±0.4 kJ/mol)

conformer: shape | relative energy (kJ/mol)
- 1: H12-O1-C2-C3 -63°; O1-C2-C3-C4 119°; C8-C9-N10-O11 -18°; C9-N10-O11-H19 122°; hydrogen bond N10-H···O1 2.12 Å | 0.0
- 2: H12-O1-C2-C3 -178°; O1-C2-C3-C4 119°; C8-C9-N10-O11 -16°; C9-N10-O11-H19 120°; hydrogen bond N10-H···O1 2.09 Å | 5.7
- 3: H12-O1-C2-C3 -61°; O1-C2-C3-C4 106°; C8-C9-N10-O11 -102°; C9-N10-O11-H19 -84°; hydrogen bond O11-H···O1 1.95 Å | 9.9
- 4: H12-O1-C2-C3 -65°; O1-C2-C3-C4 118°; C8-C9-N10-O11 -16°; C9-N10-O11-H19 -60°; hydrogen bond N10-H···O1 2.11 Å | 10.8
- 5: H12-O1-C2-C3 56°; O1-C2-C3-C4 89°; C8-C9-N10-O11 -121°; C9-N10-O11-H19 -133°; hydrogen bond O1-H···O11 2.15 Å | 11.5